# Calculated isomers (isolated molecules, 298.15 K)

## C6H8ClF3O2 (±0.2 kcal/mol)

isomer: relative enthalpy (kcal/mol)
FC(F)(F)O[C@@H]1CC[C@@H](Cl)OC1: 0.0
FC(F)(F)O[C@@H]1CC[C@H](Cl)OC1: 0.1

## C6H10N2O (±0.4 kcal/mol)

CCc1nc(OC)c[nH]1: 0.0
CCc1cc(CO)[nH]n1: 4.6
CC(=O)CC1=NNCC1: 14.9
N#CC1CCN(O)CC1: 29.0
C=C[C@@H](OC#N)N(C)C: 37.4
CN(C)/N=C/C=C/C=O: 40.1

## C7H8O3S (±0.2 kcal/mol)

C=C/C=C(/C=O)C(=O)[S@@](C)=O: 0.0
C=C/C=C(\C=O)C(=O)[S@@](C)=O: 0.2

## C10H12OS (±0.5 kcal/mol)

CCc1cccc(C(=O)CS)c1: 0.0
OCc1cccc(/C=C/CS)c1: 16.1
CC(=O)C/C=C/Cc1cccs1: 18.4
CS/C(C)=C/Oc1ccccc1: 22.3
C=Cc1cccc(OCSC)c1: 24.1
CC/C=C/[C@@H](C=O)c1cccs1: 26.1
CS[C@@H]1O[C@H]1c1ccc(C)cc1: 26.3
C=C(C)c1ccc([S@@](C)=O)cc1: 28.0